Calculated conformers (gas phase, atoms numbered as in the SMILES, hydrogens last, machine-learned potential, ±0.4 kJ/mol):

CC(=O)Oc1cccc(C#N)c1Br

conformer: shape | energy above the lowest (kJ/mol)
- 1: C1-C2-O4-C5 -174°; C2-O4-C5-C6 -101° | 0.0
- 2: C1-C2-O4-C5 3°; C2-O4-C5-C6 -100° | 19.2

CN(C/C=C/P(C)C)c1ccnnc1

- 1: C1-N2-C3-C4 -88°; N2-C3-C4-C5 -1°; C4-C5-P6-C7 -136°; C1-N2-C9-C10 -10° | 0.0
- 2: C1-N2-C3-C4 87°; N2-C3-C4-C5 2°; C4-C5-P6-C7 132°; C1-N2-C9-C10 10° | 0.0
- 3: C1-N2-C3-C4 -86°; N2-C3-C4-C5 -2°; C4-C5-P6-C7 -133°; C1-N2-C9-C10 170° | 0.4

CN(C/C=C\P(C)C)c1ccnnc1

- 1: C1-N2-C3-C4 -82°; N2-C3-C4-C5 -122°; C4-C5-P6-C7 -132°; C1-N2-C9-C10 -8° | 0.0
- 2: C1-N2-C3-C4 -79°; N2-C3-C4-C5 -122°; C4-C5-P6-C7 -130°; C1-N2-C9-C10 173° | 2.1
- 3: C1-N2-C3-C4 77°; N2-C3-C4-C5 -110°; C4-C5-P6-C7 -131°; C1-N2-C9-C10 12° | 3.8
- 4: C1-N2-C3-C4 -78°; N2-C3-C4-C5 111°; C4-C5-P6-C7 -133°; C1-N2-C9-C10 -13° | 3.8
- 5: C1-N2-C3-C4 -126°; N2-C3-C4-C5 39°; C4-C5-P6-C7 -104°; C1-N2-C9-C10 -170° | 6.9

COCOCOCCF

- 1: C1-O2-C3-O4 -69°; O2-C3-O4-C5 176°; C3-O4-C5-O6 -66°; O4-C5-O6-C7 -65°; C5-O6-C7-C8 156° | 0.0
- 2: C1-O2-C3-O4 -173°; O2-C3-O4-C5 67°; C3-O4-C5-O6 64°; O4-C5-O6-C7 67°; C5-O6-C7-C8 -168° | 0.0
- 3: C1-O2-C3-O4 -66°; O2-C3-O4-C5 171°; C3-O4-C5-O6 67°; O4-C5-O6-C7 65°; C5-O6-C7-C8 -174° | 0.1
- 4: C1-O2-C3-O4 -67°; O2-C3-O4-C5 -68°; C3-O4-C5-O6 -176°; O4-C5-O6-C7 -68°; C5-O6-C7-C8 -170° | 1.1
- 5: C1-O2-C3-O4 -72°; O2-C3-O4-C5 -176°; C3-O4-C5-O6 -68°; O4-C5-O6-C7 -79°; C5-O6-C7-C8 72° | 2.9

CC(=O)O/C=C/C=C/C=C\N

- 1: C1-C2-O4-C5 179°; C2-O4-C5-C6 178°; C5-C6-C7-C8 179°; C7-C8-C9-C10 179°; C9-C10-N11-H21 -155° | 0.0
- 2: C1-C2-O4-C5 178°; C2-O4-C5-C6 176°; C5-C6-C7-C8 -179°; C7-C8-C9-C10 27°; C9-C10-N11-H21 155° | 5.3
- 3: C1-C2-O4-C5 -178°; C2-O4-C5-C6 -179°; C5-C6-C7-C8 -178°; C7-C8-C9-C10 30°; C9-C10-N11-H21 -165° | 12.6
- 4: C1-C2-O4-C5 -178°; C2-O4-C5-C6 -177°; C5-C6-C7-C8 -30°; C7-C8-C9-C10 178°; C9-C10-N11-H21 -22° | 12.7
- 5: C1-C2-O4-C5 180°; C2-O4-C5-C6 -10°; C5-C6-C7-C8 179°; C7-C8-C9-C10 -180°; C9-C10-N11-H21 22° | 13.7

CC(=O)O/C=C/C=C\C=C/N

- 1: C1-C2-O4-C5 -180°; C2-O4-C5-C6 179°; C5-C6-C7-C8 179°; C7-C8-C9-C10 -176°; C9-C10-N11-H21 24° | 0.0
- 2: C1-C2-O4-C5 -179°; C2-O4-C5-C6 -176°; C5-C6-C7-C8 174°; C7-C8-C9-C10 -52°; C9-C10-N11-H21 157° | 7.1
- 3: C1-C2-O4-C5 -179°; C2-O4-C5-C6 180°; C5-C6-C7-C8 -32°; C7-C8-C9-C10 169°; C9-C10-N11-H21 -158° | 11.9
- 4: C1-C2-O4-C5 180°; C2-O4-C5-C6 -3°; C5-C6-C7-C8 180°; C7-C8-C9-C10 177°; C9-C10-N11-H21 -157° | 13.5